Computed conformers of CC(=O)CNC(=O)NS (gas phase, atoms numbered as in the SMILES, hydrogens last, ±0.004 eV)

conformer	shape	ΔE (eV)
1	C1-C2-C4-N5 -177°; C2-C4-N5-C6 177°; C4-N5-C6-O7 -1°; N5-C6-N8-S9 6°; C6-N8-S9-H17 81°	0.000
2	C1-C2-C4-N5 170°; C2-C4-N5-C6 -77°; C4-N5-C6-O7 -20°; N5-C6-N8-S9 -17°; C6-N8-S9-H17 -75°	0.024
3	C1-C2-C4-N5 168°; C2-C4-N5-C6 -78°; C4-N5-C6-O7 -17°; N5-C6-N8-S9 -11°; C6-N8-S9-H17 94°	0.037
4	C1-C2-C4-N5 -26°; C2-C4-N5-C6 90°; C4-N5-C6-O7 1°; N5-C6-N8-S9 -4°; C6-N8-S9-H17 -85°	0.074
5	C1-C2-C4-N5 29°; C2-C4-N5-C6 -95°; C4-N5-C6-O7 5°; N5-C6-N8-S9 4°; C6-N8-S9-H17 -91°	0.079